Bonds broken and formed (calculated, isolated molecules, 298.15 K, bond dissociation enthalpies in kJ/mol, from a machine-learned potential, ±3 kJ/mol)

CN(C=COC(F)(F)F)CS(C)=O + chloromethane (CCl) -> CN(C)C=COC(F)(F)F + CS(=O)CCl
Broken: N-C in CN(C=COC(F)(F)F)CS(C)=O 279, C-Cl in chloromethane (CCl) 350
Formed: N-C in CN(C)C=COC(F)(F)F 277, C-Cl in CS(=O)CCl 341
ΔH = 629 - 618 = 11 kJ/mol